## Deprotonation enthalpies (calculated, gas phase, 298.15 K, ±0.02 eV)

### C=CC1COC(C#N)C1

| ion formed | atom | deprotonation enthalpy (eV) |
| --- | --- | --- |
| C=CC1CO[C-](C#N)C1 | C | 16.157 |

### CSC1OC1OC(C)=O

| ion formed | atom | deprotonation enthalpy (eV) |
| --- | --- | --- |
| [CH2-]C(=O)OC1OC1SC | C | 15.649 |

### COC1CCOCC1O

| ion formed | atom | deprotonation enthalpy (eV) |
| --- | --- | --- |
| COC1CCOCC1[O-] | O | 15.933 |

### C#CCC(=O)S

| ion formed | atom | deprotonation enthalpy (eV) |
| --- | --- | --- |
| C#CCC(=O)[S-] | S | 14.378 |
| C#C[CH-]C(=O)S | C | 14.828 |
| [C-]#CCC(=O)S | C | 15.720 |